Geometry, calculated (gas phase, Å, at the energy minimum)

COCCC(=O)O/N=C\[SiH3], C5H11NO3Si:

21
C5H11NO3Si
H -0.9403 2.3688 -3.5717
C -0.4924 0.2192 1.4921
H 1.0053 -3.4846 2.0277
C -0.4805 2.1389 -2.6159
H 1.8233 3.3920 -3.3135
H 0.4786 0.7036 1.4254
H 1.2184 3.5758 -0.9914
C 0.5998 -3.2183 1.0468
C -1.2373 0.3466 0.1868
H 2.0888 1.4908 -1.8558
H -0.3835 -3.6831 0.9335
H -1.3135 -1.7315 1.8409
Si 1.2666 2.6735 -2.1530
O 0.5168 -1.8200 0.8932
O -0.5843 1.2347 -0.6274
H 0.0933 -1.3412 2.8565
H -1.0840 0.7260 2.2555
C -0.3355 -1.2402 1.8534
H 1.2642 -3.5899 0.2727
O -2.2431 -0.2274 -0.0972
N -1.2607 1.4662 -1.8587

Rotational constants (GHz): 1.876, 0.528, 0.472

COCCC(=O)O/N=C/c1ccc(C)cc1, C12H15NO3:

31
C12H15NO3
C -2.1145 -2.1508 1.4114
C -2.8457 -2.0784 5.1399
H -0.8311 -1.5806 -0.8609
H -2.5201 -2.6027 0.5153
H -3.5934 -3.0213 2.6958
C -0.4788 -0.7484 2.4846
C -1.0877 -0.9877 3.7034
C 2.0079 0.5861 -1.7172
C -2.7194 -2.3858 2.6416
H -2.9011 -1.1678 5.7344
H 1.6656 -0.0517 -3.7365
H 0.3345 4.2364 -4.1015
H 3.3564 -0.0247 -3.2193
O 2.4931 1.3142 -0.9050
H 1.7920 4.0062 -5.0910
N 0.6403 -0.3540 -0.1075
H 2.9916 1.8531 -4.7484
C 2.4059 0.5083 -3.1705
H -3.8519 -2.4763 5.0269
H 1.9434 4.4086 -3.3645
O 1.2881 2.4888 -3.7705
C -2.2150 -1.8113 3.8040
H 3.2400 2.4830 -3.1034
H 0.3889 -0.1082 2.4151
O 1.0168 -0.3206 -1.4701
C -0.9908 -1.3332 1.3207
C -0.3872 -1.1040 0.0100
C 1.3518 3.8567 -4.1001
H -2.2599 -2.8044 5.7047
H -0.6874 -0.5278 4.5977
C 2.5675 1.8986 -3.7392

Rotational constants (GHz): 1.658, 0.156, 0.155